Conformers, calculated (isolated molecules, atoms numbered as in the SMILES, hydrogens last, ±0.4 kJ/mol):

**CS[C@]12CCC[C@H]([C@H](C)[C@H]3CC[C@@H]4CCCC[C@H]4C3)[C@@H]1COCC2**

conformer	shape	ΔE (kJ/mol)
1	C1-S2-C3-C4 -76°; C6-C7-C8-C9 177°; C7-C8-C10-C11 66°	0.00
2	C1-S2-C3-C4 -53°; C6-C7-C8-C9 155°; C7-C8-C10-C11 67°	0.38
3	C1-S2-C3-C4 -74°; C6-C7-C8-C9 -175°; C7-C8-C10-C11 129°	9.98
4	C1-S2-C3-C4 -71°; C6-C7-C8-C9 -177°; C7-C8-C10-C11 -92°	10.83
5	C1-S2-C3-C4 -49°; C6-C7-C8-C9 79°; C7-C8-C10-C11 88°	15.75

**CS[C@]12CCC[C@H]([C@H](C)[C@@H]3CC[C@@H]4CCCC[C@@H]4C3)[C@@H]1COCC2**

conformer	shape	ΔE (kJ/mol)
1	C1-S2-C3-C4 -56°; C6-C7-C8-C9 142°; C7-C8-C10-C11 -160°	0.00
2	C1-S2-C3-C4 -76°; C6-C7-C8-C9 170°; C7-C8-C10-C11 -165°	0.49
3	C1-S2-C3-C4 -49°; C6-C7-C8-C9 85°; C7-C8-C10-C11 -151°	10.28
4	C1-S2-C3-C4 -48°; C6-C7-C8-C9 97°; C7-C8-C10-C11 -156°	14.24
5	C1-S2-C3-C4 -53°; C6-C7-C8-C9 -61°; C7-C8-C10-C11 -53°	25.19

**C=C/C=C(/C=O)C(=O)c1ccc(N)cc1**

conformer	shape	ΔE (kJ/mol)
1	C1-C2-C3-C4 -179°; C3-C4-C5-O6 11°; C3-C4-C7-O8 127°; C4-C7-C9-C10 167°; C11-C12-N13-H23 159°	0.00
2	C1-C2-C3-C4 -178°; C3-C4-C5-O6 178°; C3-C4-C7-O8 -58°; C4-C7-C9-C10 -9°; C11-C12-N13-H23 24°	0.29
3	C1-C2-C3-C4 -178°; C3-C4-C5-O6 179°; C3-C4-C7-O8 -60°; C4-C7-C9-C10 -8°; C11-C12-N13-H23 -158°	0.92
4	C1-C2-C3-C4 178°; C3-C4-C5-O6 4°; C3-C4-C7-O8 47°; C4-C7-C9-C10 -164°; C11-C12-N13-H23 -23°	3.87
5	C1-C2-C3-C4 -34°; C3-C4-C5-O6 12°; C3-C4-C7-O8 121°; C4-C7-C9-C10 170°; C11-C12-N13-H23 -159°	14.82